Relaxed molecules, calculated positions (bohr). Atoms in no particular order

{"atoms": ["H", "H", "O", "H", "H", "H", "C", "N", "S", "H", "C", "H", "H", "C", "H", "C"],
 "positions": [[1.982, -1.385, 2.469], [-1.865, -4.441, -2.966], [-1.901, 0.566, 4.26], [-0.185, 4.661, 0.318], [-2.83, 4.738, 2.258], [-0.598, -3.756, 0.024], [1.931, 0.579, 1.877], [-1.141, 4.0, 1.819], [2.551, 0.897, -1.459], [1.445, -4.509, -2.509], [-0.291, -3.532, -1.999], [3.465, 1.576, 2.819], [-1.869, 0.238, -2.169], [-0.572, 1.683, 2.755], [0.04, -0.549, -4.769], [-0.157, -0.762, -2.732]]}

Bonds of each atom but hydrogen, with their lengths:
O3: C14 2.298
C7: H1 2.052, S9 3.408, H12 2.058, C14 2.873
N8: H4 1.898, H5 1.895, C14 2.563
S9: C7 3.408, C16 3.421
C11: H2 2.059, H6 2.058, H10 2.056, C16 2.868
C14: O3 2.298, C7 2.873, N8 2.563
C16: S9 3.421, C11 2.868, H13 2.061, H15 2.058

Double bond: O3=C14

SMILES: CCSCC(N)=O

Atoms in the order of the SMILES: C11, C16, S9, C7, C14, N8, O3


{"atoms": ["H", "O", "C", "C", "H", "N", "C", "H", "C", "H", "H", "C", "H", "O", "C", "H", "C", "H", "H", "H", "H", "O", "H", "C", "H", "C", "C", "C"],
 "positions": [[-8.39, -2.654, 5.099], [4.917, -0.533, 1.575], [-0.511, -3.049, 0.526], [4.228, 3.819, -4.257], [3.07, -4.96, 0.638], [4.597, 2.669, -2.173], [3.677, -1.126, -0.217], [8.166, 6.045, -2.188], [-0.959, -2.978, 3.122], [-9.434, -1.924, 2.016], [-2.205, -2.678, -3.133], [6.519, 7.201, -2.609], [0.59, -3.285, 4.42], [5.127, 6.124, -4.668], [2.123, -3.508, -0.466], [3.178, 3.049, -5.836], [-2.523, -2.633, -1.113], [7.07, 9.068, -3.242], [-8.153, 0.458, 3.952], [-6.479, -1.851, -1.484], [5.333, 7.31, -0.936], [3.376, 0.286, -2.35], [2.052, -4.088, -2.436], [-3.37, -2.511, 4.045], [-3.687, -2.477, 6.066], [-4.936, -2.161, -0.179], [-5.395, -2.087, 2.41], [-7.988, -1.527, 3.423]]}

Bonds of each atom but hydrogen, with their lengths:
O2: C7 2.258
C3: C9 2.635, C15 2.852, C17 2.628
C4: N6 2.409, O14 2.508, H16 2.047
N6: C4 2.409, O22 2.683
C7: O2 2.258, C15 2.855, O22 2.576
C9: C3 2.635, H13 2.044, C24 2.624
C12: H8 2.056, O14 2.709, H18 2.047, H21 2.054
O14: C4 2.508, C12 2.709
C15: C3 2.852, H5 2.055, C7 2.855, H23 2.055
C17: C3 2.628, H11 2.045, C26 2.630
O22: N6 2.683, C7 2.576
C24: C9 2.624, H25 2.046, C27 2.637
C26: C17 2.630, H20 2.044, C27 2.630
C27: C24 2.637, C26 2.630, C28 2.840
C28: H1 2.059, H10 2.056, H19 2.061, C27 2.840

Double bonds: O2=C7, C4=N6
Aromatic bonds: C3:C9, C3:C17, C9:C24, C17:C26, C24:C27, C26:C27

C4=N6 E: O14 and O22 on opposite sides

SMILES: CO/C=N/OC(=O)Cc1ccc(C)cc1

Atoms in the order of the SMILES: C12, O14, C4, N6, O22, C7, O2, C15, C3, C17, C26, C27, C28, C24, C9